## Electron affinities of radicals, computed (gas phase, 298.15 K, from a machine-learned potential, ±2 kJ/mol)

radical	anion	electron affinity (kJ/mol)
C[C](NC(=O)c1ccccc1)C(N)=O	C[C-](NC(=O)c1ccccc1)C(N)=O	150
CC[C](C=O)NC(=O)c1ccccc1	CC[C-](C=O)NC(=O)c1ccccc1	185
CC([S])NC(=O)c1ccccc1	CC([S-])NC(=O)c1ccccc1	258
CCC(C)[N]C(=O)c1ccccc1	CCC(C)[N-]C(=O)c1ccccc1	285
CCC(CC)[N]C(=O)c1ccccc1	CCC(CC)[N-]C(=O)c1ccccc1	289
CC(S)[N]C(=O)c1ccccc1	CC(S)[N-]C(=O)c1ccccc1	313
CCC(C=O)[N]C(=O)c1ccccc1	CCC(C=O)[N-]C(=O)c1ccccc1	323
CC([N]C(=O)c1ccccc1)C(N)=O	CC([N-]C(=O)c1ccccc1)C(N)=O	333
CC(NC(=O)c1ccccc1)C([NH])=O	CC(NC(=O)c1ccccc1)C([NH-])=O	336
CC([N]C(=O)c1ccccc1)[N+](=O)[O-]	CC([N-]C(=O)c1ccccc1)[N+](=O)[O-]	355